**Geometry (calculated, gas phase, Å, at the energy minimum)**

NCc1scnc1NO, C4H7N3OS:

16
C4H7N3OS
H 1.56 -1.27 0.79
H -0.81 -1.77 1.90
N -2.21 -0.13 0.79
C -0.36 0.32 -0.55
O 0.83 -1.91 0.83
H 1.12 1.18 -1.81
S -1.62 1.25 -1.27
C -0.89 -0.34 0.53
N -0.18 -1.12 1.45
H 2.94 0.60 -0.36
N 2.01 0.46 0.01
H -3.75 0.99 -0.10
C -2.72 0.69 -0.09
C 1.04 0.35 -1.09
H 1.79 1.27 0.58
H 1.26 -0.57 -1.62

Rotational constants (GHz): 2.203, 1.272, 0.863

NCc1snc(Cc2cnnc(N)c2Cl)c1C(F)F, C10H10ClF2N5S:

29
C10H10ClF2N5S
H 1.47 1.23 3.15
C -0.43 -2.18 -1.71
C -0.94 -2.77 -2.87
N -2.26 -2.84 -3.10
F -0.12 0.04 3.20
H -3.42 -1.44 -0.42
C 1.83 3.30 1.32
H 1.91 4.15 0.63
H 0.81 -3.03 -3.86
F 1.79 -0.59 2.37
H -1.70 -0.92 1.17
C -2.66 -1.81 -1.10
H -0.58 -3.54 -4.69
N -3.12 -2.36 -2.21
C 0.97 0.49 2.53
N 1.33 3.66 2.65
H 2.84 2.90 1.45
Cl 1.28 -2.09 -1.48
H -0.11 -1.64 0.99
C -1.30 -1.67 -0.78
C 0.96 2.25 0.70
C -0.85 -1.02 0.49
S 0.27 2.44 -0.84
H 0.40 4.07 2.57
N -0.49 0.99 -0.87
H 1.92 4.36 3.07
N -0.13 -3.36 -3.81
C -0.25 0.34 0.26
C 0.57 1.03 1.20

Rotational constants (GHz): 0.588, 0.184, 0.176

NCc1snc2c([N+](=O)[O-])cnc(Cl)c12, C7H5ClN4O2S:

20
C7H5ClN4O2S
S 0.81 0.30 -2.04
C -0.60 0.37 -1.12
N -0.57 -0.60 2.49
Cl -2.73 0.17 1.31
N -1.63 1.23 -3.11
C 1.63 -0.76 1.52
C 1.14 -0.31 0.26
O 3.29 -1.95 2.55
N 1.83 -0.18 -0.87
C -1.89 0.78 -1.75
H -2.45 1.13 -3.69
H 1.13 -1.25 3.52
C 0.77 -0.89 2.57
C -1.04 -0.18 1.36
O 3.85 -0.42 1.11
H -2.55 -0.09 -1.79
H -1.38 2.21 -3.12
C -0.26 -0.01 0.18
H -2.39 1.52 -1.12
N 3.04 -1.07 1.74

Rotational constants (GHz): 0.733, 0.393, 0.260

NCn1c(C(F)F)cnc1C(=O)Oc1cccc2c1CCCCC2, C17H19F2N3O2:

43
C17H19F2N3O2
H -0.31 -2.37 1.62
H -0.96 2.97 0.55
H -2.75 3.61 -2.81
H -2.18 0.97 1.64
C -3.38 1.91 0.15
C -0.82 1.92 0.28
C -1.11 2.43 -2.18
H 3.95 -3.59 3.97
H -1.24 2.79 -4.29
F 2.03 -3.49 4.49
C 1.17 -0.61 -0.04
C 3.76 -1.47 2.24
O 0.18 -1.19 -0.42
C 0.79 1.15 -1.50
C 1.25 1.05 -2.80
C 0.51 1.65 -3.81
H -0.03 1.55 0.93
N 3.27 -0.65 1.28
C 0.53 -3.06 1.70
C -0.37 1.84 -1.15
C -2.12 1.16 0.56
H -2.23 3.95 -1.17
F 2.77 -4.77 2.89
H -2.08 0.19 0.07
H 2.16 0.51 -3.01
C 2.08 -1.13 1.00
C -2.40 3.14 -1.89
H 0.43 -3.53 -0.26
H -4.25 1.33 0.46
C 2.97 -3.57 3.51
H 0.48 -3.58 2.65
N 1.76 -2.23 1.74
H 1.23 -4.65 0.65
H 0.84 1.58 -4.84
H -3.51 1.29 -1.91
H 4.74 -1.32 2.68
C -3.50 2.22 -1.34
O 1.59 0.57 -0.50
H -3.42 2.85 0.71
N 0.46 -4.00 0.63
H -4.47 2.70 -1.51
C -0.66 2.33 -3.50
C 2.85 -2.46 2.54

Rotational constants (GHz): 0.517, 0.118, 0.108

NCn1cc(F)c(CO)c1, C6H9FN2O:

19
C6H9FN2O
H -2.15 -1.57 1.50
N -0.68 -0.52 0.50
H 1.99 1.77 -2.01
O 1.28 3.25 -0.85
C 1.69 1.89 -0.97
H -0.92 -3.21 0.30
H 2.56 1.69 -0.35
C 0.61 0.92 -0.63
H 0.44 -2.88 1.15
H 1.14 0.14 1.39
H -0.70 -1.23 2.43
C -1.32 -0.29 -0.70
C 0.48 0.20 0.54
H 0.81 3.33 -0.01
C -1.06 -1.55 1.46
F -0.81 1.09 -2.60
N -0.57 -2.87 1.19
H -2.26 -0.75 -0.95
C -0.54 0.60 -1.39

Rotational constants (GHz): 2.531, 0.787, 0.651